**Calculated conformers of c1cc2c(c(CNc3ccno3)c1)CNCC2 (gas phase, atoms numbered as in the SMILES, hydrogens last, machine-learned potential, ±0.1 kcal/mol)**

conformer: shape | relative energy (kcal/mol)
- 1: C4-C5-C6-N7 -77°; C5-C6-N7-C8 -178°; C6-N7-C8-C9 -17° | 0.00
- 2: C4-C5-C6-N7 69°; C5-C6-N7-C8 -178°; C6-N7-C8-C9 16° | 0.04
- 3: C4-C5-C6-N7 58°; C5-C6-N7-C8 70°; C6-N7-C8-C9 -22° | 0.57
- 4: C4-C5-C6-N7 -76°; C5-C6-N7-C8 -177°; C6-N7-C8-C9 161° | 0.80